## Computed bond strengths (isolated molecules, 298.15 K, from a machine-learned potential, ±0.02 eV)

### NCC(N)CCl

bond	radicals formed	bond dissociation enthalpy (eV)
C-C	[CH2]N + N[CH]CCl	3.213
C-C	N[CH]CN + [CH2]Cl	3.541
C-Cl	[CH2]C(N)CN + chlorine atom, [Cl]	3.716
C-N	NC[CH]CCl + amino radical, [NH2]	3.750
C-N	amino radical, [NH2] + [CH2]C(N)CCl	3.756
C-H	NC[C](N)CCl + hydrogen atom, [H]	3.801
C-H	N[CH]C(N)CCl + hydrogen atom, [H]	3.924
C-H	NCC(N)[CH]Cl + hydrogen atom, [H]	4.292
N-H	[NH]CC(N)CCl + hydrogen atom, [H]	4.312
N-H	[NH]C(CN)CCl + hydrogen atom, [H]	4.379

### NCCC(N)CC(N)=O

bond	radicals formed	bond dissociation enthalpy (eV)
C-C	N[CH]CCN + [CH2]C(N)=O	3.560
C-C	[CH2]N + [CH2]C(N)CC(N)=O	3.604
C-C	[CH2]CN + N[CH]CC(N)=O	3.615
C-N	amino radical, [NH2] + [CH2]CC(N)CC(N)=O	3.697
C-N	NCC[CH]CC(N)=O + amino radical, [NH2]	3.698
C-C	[CH2]C(N)CCN + N[C]=O	3.891
C-H	NCC[C](N)CC(N)=O + hydrogen atom, [H]	3.954
C-H	N[CH]CC(N)CC(N)=O + hydrogen atom, [H]	3.977
C-H	NCCC(N)[CH]C(N)=O + hydrogen atom, [H]	4.152
C-H	NC[CH]C(N)CC(N)=O + hydrogen atom, [H]	4.315
C-N	NCCC(N)C[C]=O + amino radical, [NH2]	4.330
N-H	[NH]CCC(N)CC(N)=O + hydrogen atom, [H]	4.343
N-H	[NH]C(CCN)CC(N)=O + hydrogen atom, [H]	4.381
N-H	[NH]C(=O)CC(N)CCN + hydrogen atom, [H]	4.896

### NCCC(N)CC1CC1

bond	radicals formed	bond dissociation enthalpy (eV)
C-C	N[CH]CCN + [CH2]C1CC1	3.457
C-C	[CH2]CN + N[CH]CC1CC1	3.570
C-C	[CH2]N + [CH2]C(N)CC1CC1	3.572
C-N	amino radical, [NH2] + [CH2]CC(N)CC1CC1	3.688
C-N	NCC[CH]CC1CC1 + amino radical, [NH2]	3.744
C-H	NCC[C](N)CC1CC1 + hydrogen atom, [H]	3.914
C-H	N[CH]CC(N)CC1CC1 + hydrogen atom, [H]	3.921
C-H	NCCC(N)[CH]C1CC1 + hydrogen atom, [H]	4.184
C-C	[CH2]C(N)CCN + [CH]1CC1	4.259
C-H	NC[CH]C(N)CC1CC1 + hydrogen atom, [H]	4.312
N-H	[NH]CCC(N)CC1CC1 + hydrogen atom, [H]	4.315
N-H	[NH]C(CCN)CC1CC1 + hydrogen atom, [H]	4.337
C-H	NCCC(N)C[C]1CC1 + hydrogen atom, [H]	4.574
C-H	NCCC(N)CC1[CH]C1 + hydrogen atom, [H]	4.706

### NCCC(N)CN

bond	radicals formed	bond dissociation enthalpy (eV)
C-C	N[CH]CCN + [CH2]N	3.339
C-C	[CH2]CN + N[CH]CN	3.568
C-C	[CH2]N + [CH2]C(N)CN	3.582
C-N	amino radical, [NH2] + [CH2]CC(N)CN	3.714
C-N	[CH2]C(N)CCN + amino radical, [NH2]	3.772
C-N	NC[CH]CCN + amino radical, [NH2]	3.802
C-H	NCC[C](N)CN + hydrogen atom, [H]	3.860
C-H	N[CH]CC(N)CN + hydrogen atom, [H]	3.948
C-H	N[CH]C(N)CCN + hydrogen atom, [H]	4.018
C-H	NC[CH]C(N)CN + hydrogen atom, [H]	4.327
N-H	[NH]CCC(N)CN + hydrogen atom, [H]	4.331
N-H	[NH]CC(N)CCN + hydrogen atom, [H]	4.343
N-H	[NH]C(CN)CCN + hydrogen atom, [H]	4.370

### NCCC(N)CS

bond	radicals formed	bond dissociation enthalpy (eV)
C-S	[CH2]C(N)CCN + sulfanyl radical, [SH]	3.275
C-C	N[CH]CCN + [CH2]S	3.362
C-C	[CH2]CN + N[CH]CS	3.534
C-C	[CH2]N + [CH2]C(N)CS	3.565
C-N	amino radical, [NH2] + [CH2]CC(N)CS	3.681
C-N	NCC[CH]CS + amino radical, [NH2]	3.721
S-H	NCCC(N)C[S] + hydrogen atom, [H]	3.729
C-H	NCC[C](N)CS + hydrogen atom, [H]	3.880
C-H	N[CH]CC(N)CS + hydrogen atom, [H]	3.905
C-H	NCCC(N)[CH]S + hydrogen atom, [H]	4.098
C-H	NC[CH]C(N)CS + hydrogen atom, [H]	4.301
N-H	[NH]CCC(N)CS + hydrogen atom, [H]	4.326
N-H	[NH]C(CS)CCN + hydrogen atom, [H]	4.351

### NCCC(N)C[N+](=O)[O-]

bond	radicals formed	bond dissociation enthalpy (eV)
C-N	[CH2]C(N)CCN + O=[N+][O-]	2.740
C-C	[CH2]CN + N[CH]C[N+](=O)[O-]	3.523
C-C	[CH2]N + [CH2]C(N)C[N+](=O)[O-]	3.665
C-C	N[CH]CCN + [CH2][N+](=O)[O-]	3.697
C-N	NCC[CH]C[N+](=O)[O-] + amino radical, [NH2]	3.751
C-N	amino radical, [NH2] + [CH2]CC(N)C[N+](=O)[O-]	3.762
C-H	NCC[C](N)C[N+](=O)[O-] + hydrogen atom, [H]	3.786
C-H	N[CH]CC(N)C[N+](=O)[O-] + hydrogen atom, [H]	3.984
C-H	NCCC(N)[CH][N+](=O)[O-] + hydrogen atom, [H]	4.210
N-H	[NH]CCC(N)C[N+](=O)[O-] + hydrogen atom, [H]	4.330
C-H	NC[CH]C(N)C[N+](=O)[O-] + hydrogen atom, [H]	4.343
N-H	[NH]C(CCN)C[N+](=O)[O-] + hydrogen atom, [H]	4.372